Calculated effects of one substituent (gas phase, 298.15 K, from a machine-learned potential, ±0.4 kcal/mol):

Bond dissociation enthalpy:

| substituent | molecule | product | bond dissociation enthalpy (kcal/mol) |
| --- | --- | --- | --- |
| 2-thienyl | O=CN(CBr)Cc1cccs1 | O=CN([CH]c1cccs1)CBr + [H] | 86.1 |
| 4-cyanophenyl | N#Cc1ccc(CN(C=O)CBr)cc1 | N#Cc1ccc([CH]N(C=O)CBr)cc1 + [H] | 87.2 |
| 4-aminophenyl | Nc1ccc(CN(C=O)CBr)cc1 | Nc1ccc([CH]N(C=O)CBr)cc1 + [H] | 87.3 |
| 4-pyridyl | O=CN(CBr)Cc1ccncc1 | O=CN([CH]c1ccncc1)CBr + [H] | 87.8 |
| mercapto | O=CN(CS)CBr | O=CN([CH]S)CBr + [H] | 92.4 |
| H | CN(C=O)CBr | [CH2]N(C=O)CBr + [H] | 95.6 |
| hydroxy | O=CN(CO)CBr | O=CN([CH]O)CBr + [H] | 96.0 |
| benzyl | O=CN(CBr)CCc1ccccc1 | O=CN([CH]Cc1ccccc1)CBr + [H] | 96.3 |
| trifluoromethoxy | O=CN(CBr)COC(F)(F)F | O=CN([CH]OC(F)(F)F)CBr + [H] | 98.1 |

| substituent | molecule | product | bond dissociation enthalpy (kcal/mol) |
| --- | --- | --- | --- |
| vinyl | C=CCC#CCF | [CH2]C=C + [C]#CCF | 110.6 |
| 4-methylphenyl | Cc1ccc(CC#CCF)cc1 | [CH2]c1ccc(C)cc1 + [C]#CCF | 112.2 |
| dimethylamino | CN(C)CC#CCF | [CH2]N(C)C + [C]#CCF | 116.8 |
| methylthio | CSCC#CCF | [CH2]SC + [C]#CCF | 117.0 |
| carboxy | O=C(O)CC#CCF | [CH2]C(=O)O + [C]#CCF | 119.2 |
| methoxycarbonyl | COC(=O)CC#CCF | [CH2]C(=O)OC + [C]#CCF | 119.5 |
| chloro | FCC#CCCl | [C]#CCF + [CH2]Cl | 120.3 |
| cyclopropyl | FCC#CCC1CC1 | [C]#CCF + [CH2]C1CC1 | 122.7 |
| carbamoyl | NC(=O)CC#CCF | [CH2]C(N)=O + [C]#CCF | 122.9 |
| fluoro | FCC#CCF | [CH2]F + [C]#CCF | 123.1 |
| allyl | C=CCCC#CCF | [CH2]CC=C + [C]#CCF | 125.9 |
| trifluoromethyl | FCC#CCC(F)(F)F | [C]#CCF + [CH2]C(F)(F)F | 126.0 |
| methoxymethyl | COCCC#CCF | [CH2]COC + [C]#CCF | 126.4 |
| difluoromethyl | FCC#CCC(F)F | [C]#CCF + [CH2]C(F)F | 126.5 |
| isopropyl | CC(C)CC#CCF | [CH2]C(C)C + [C]#CCF | 126.6 |
| H | CC#CCF | [CH3] + [C]#CCF | 126.8 |
| hydroxymethyl | OCCC#CCF | [CH2]CO + [C]#CCF | 126.9 |

Imine formation with methylamine with CN:

| substituent | molecule | product | reaction enthalpy (kcal/mol) |
| --- | --- | --- | --- |
| phosphonooxy | CCCC(=O)COP(=O)(O)O | CCCC(COP(=O)(O)O)=NC + O | -3.2 |
| carboxy | CCCC(=O)CC(=O)O | CCCC(CC(=O)O)=NC + O | -2.6 |
| nitro | CCCC(=O)C[N+](=O)[O-] | CCCC(C[N+](=O)[O-])=NC + O | -1.4 |
| chloro | CCCC(=O)CCl | CCCC(CCl)=NC + O | -1.4 |
| bromo | CCCC(=O)CBr | CCCC(CBr)=NC + O | -1.3 |
| methylsulfonyl | CCCC(=O)CS(C)(=O)=O | CCCC(CS(C)(=O)=O)=NC + O | -1.0 |
| trifluoromethyl | CCCC(=O)CC(F)(F)F | CCCC(CC(F)(F)F)=NC + O | -1.0 |
| cyano | CCCC(=O)CC#N | CCCC(CC#N)=NC + O | -0.9 |
| hydroxy | CCCC(=O)CO | CCCC(CO)=NC + O | -0.7 |
| acetamido | CCCC(=O)CNC(C)=O | CCCC(CNC(C)=O)=NC + O | -0.6 |
| azido | CCCC(=O)CN=[N+]=[N-] | CCCC(CN=[N+]=[N-])=NC + O | -0.6 |
| hydroxymethyl | CCCC(=O)CCO | CCCC(CCO)=NC + O | -0.4 |
| methoxycarbonyl | CCCC(=O)CC(=O)OC | CCCC(CC(=O)OC)=NC + O | -0.4 |
| fluoro | CCCC(=O)CF | CCCC(CF)=NC + O | -0.4 |
| carbamoyl | CCCC(=O)CC(N)=O | CCCC(CC(N)=O)=NC + O | -0.2 |
| dimethylamino | CCCC(=O)CN(C)C | CCCC(CN(C)C)=NC + O | -0.2 |
| methylperoxy | CCCC(=O)COOC | CCCC(COOC)=NC + O | 0.0 |
| mercapto | CCCC(=O)CS | CCCC(CS)=NC + O | 0.0 |
| phenyl | CCCC(=O)Cc1ccccc1 | CCCC(Cc1ccccc1)=NC + O | 0.0 |
| ethynyl | C#CCC(=O)CCC | C#CCC(CCC)=NC + O | 0.0 |
| vinyl | C=CCC(=O)CCC | C=CCC(CCC)=NC + O | 0.1 |
| methoxy | CCCC(=O)COC | CCCC(COC)=NC + O | 0.1 |
| isopropenyl | C=C(C)CC(=O)CCC | C=C(C)CC(CCC)=NC + O | 0.3 |
| H | CCCC(C)=O | CCCC(C)=NC + O | 0.3 |
| acetoxy | CCCC(=O)COC(C)=O | CCCC(COC(C)=O)=NC + O | 0.4 |
| amino | CCCC(=O)CN | CCCC(CN)=NC + O | 0.5 |
| methylthio | CCCC(=O)CSC | CCCC(CSC)=NC + O | 0.7 |
| cyclopropyl | CCCC(=O)CC1CC1 | CCCC(CC1CC1)=NC + O | 1.0 |
| isopropyl | CCCC(=O)CC(C)C | CCCC(CC(C)C)=NC + O | 1.2 |
| aminomethyl | CCCC(=O)CCN | CCCC(CCN)=NC + O | 1.3 |
| benzyl | CCCC(=O)CCc1ccccc1 | CCCC(CCc1ccccc1)=NC + O | 1.3 |
| tert-butyl | CCCC(=O)CC(C)(C)C | CCCC(CC(C)(C)C)=NC + O | 1.4 |
| ethyl | CCCC(=O)CCC | CCCC(CCC)=NC + O | 1.7 |
| trimethylsilyl | CCCC(=O)C[Si](C)(C)C | CCCC(C[Si](C)(C)C)=NC + O | 1.7 |
| methyl | CCCC(=O)CC | CCCC(CC)=NC + O | 1.9 |